**Enthalpies of homolysis, computed (gas phase, 298.15 K, from a machine-learned potential, ±0.4 kcal/mol)**

**CCP(=O)(O)O**

| bond | radicals formed | enthalpy of homolysis (kcal/mol) |
| --- | --- | --- |
| C-C | methyl radical ([CH3]) + [CH2]P(=O)(O)O | 90.6 |
| C-P | ethyl radical ([CH2]C) + O=[P](O)O | 92.1 |
| O-P | CC[P](=O)O + hydroxyl radical ([OH]) | 121.3 |
| C-H | [CH2]CP(=O)(O)O + hydrogen atom ([H]) | 101.4 |
| C-H | C[CH]P(=O)(O)O + hydrogen atom ([H]) | 99.4 |
| O-H | CCP([O])(=O)O + hydrogen atom ([H]) | 114.6 |

**C=C=CN**

| bond | radicals formed | enthalpy of homolysis (kcal/mol) |
| --- | --- | --- |
| C-N | [CH]=C=C + amino radical ([NH2]) | 77.1 |
| C-H | [CH]=C=CN + hydrogen atom ([H]) | 85.1 |
| C-H | C=C=[C]N + hydrogen atom ([H]) | 89.1 |
| N-H | C=C=C[NH] + hydrogen atom ([H]) | 87.2 |